# Conformers, computed (gas phase, atoms numbered as in the SMILES, hydrogens last, machine-learned potential, ±0.1 kcal/mol)

## C=C[C@H](N)O/C=C/c1ccc(OC)cc1

| conformer | shape | relative energy (kcal/mol) |
| --- | --- | --- |
| 1 | C1-C2-C3-N4 115°; C2-C3-N4-H20 180°; C2-C3-O5-C6 -81°; C3-O5-C6-C7 9°; C6-C7-C8-C9 155° | 0.00 |
| 2 | C1-C2-C3-N4 -19°; C2-C3-N4-H20 -62°; C2-C3-O5-C6 -163°; C3-O5-C6-C7 -161°; C6-C7-C8-C9 157° | 0.54 |
| 3 | C1-C2-C3-N4 -13°; C2-C3-N4-H20 -62°; C2-C3-O5-C6 62°; C3-O5-C6-C7 153°; C6-C7-C8-C9 158° | 0.57 |
| 4 | C1-C2-C3-N4 -117°; C2-C3-N4-H20 -174°; C2-C3-O5-C6 -167°; C3-O5-C6-C7 4°; C6-C7-C8-C9 22° | 0.83 |
| 5 | C1-C2-C3-N4 -18°; C2-C3-N4-H20 -59°; C2-C3-O5-C6 -78°; C3-O5-C6-C7 153°; C6-C7-C8-C9 -29° | 0.87 |

## COC(=O)c1cc(Cl)n[nH]1

| conformer | shape | relative energy (kcal/mol) |
| --- | --- | --- |
| 1 | C1-O2-C3-O4 0°; O2-C3-C5-C6 0° | 0.00 |
| 2 | C1-O2-C3-O4 0°; O2-C3-C5-C6 -180° | 0.95 |

## CC(=O)CC[C@H](CO)c1ccncc1

| conformer | shape | relative energy (kcal/mol) |
| --- | --- | --- |
| 1 | C1-C2-C4-C5 -171°; C2-C4-C5-C6 86°; C4-C5-C6-C7 -64°; C5-C6-C7-O8 -58°; C6-C7-O8-H25 78°; hydrogen bond O8-H···O3 1.92 Å | 0.00 |
| 2 | C1-C2-C4-C5 -170°; C2-C4-C5-C6 65°; C4-C5-C6-C7 180°; C5-C6-C7-O8 -63°; C6-C7-O8-H25 -72° | 0.83 |
| 3 | C1-C2-C4-C5 -178°; C2-C4-C5-C6 178°; C4-C5-C6-C7 -176°; C5-C6-C7-O8 175°; C6-C7-O8-H25 62° | 1.20 |
| 4 | C1-C2-C4-C5 141°; C2-C4-C5-C6 -91°; C4-C5-C6-C7 176°; C5-C6-C7-O8 174°; C6-C7-O8-H25 64° | 1.30 |
| 5 | C1-C2-C4-C5 -162°; C2-C4-C5-C6 82°; C4-C5-C6-C7 -58°; C5-C6-C7-O8 73°; C6-C7-O8-H25 -173° | 1.45 |